Enthalpies of homolysis of CN(C)C1CCC1, computed (gas phase, 298.15 K, ±1.8 kJ/mol)

bond: radicals formed; enthalpy of homolysis (kJ/mol)
C-N: [CH3] + C[N]C1CCC1; 330
C-N: C[N]C + [CH]1CCC1; 346
C-H: CN(C)[C]1CCC1 + [H]; 387
C-H: [CH2]N(C)C1CCC1 + [H]; 388
C-H: CN(C)C1C[CH]C1 + [H]; 420
C-H: CN(C)C1[CH]CC1 + [H]; 425